**Calculated tautomeric equilibria (isolated molecules, 298.15 K, ±0.6 kcal/mol)**

tautomer A,tautomer B,ΔH (A to B) (kcal/mol),ΔG (A to B) (kcal/mol),B at equilibrium (%)
CC(C)C(O)C(=O)OCO,CC(C)C(=O)C(O)OCO,15.5,15.2,<1
CC(C)C(O)C(=O)OCO,CC(C)=C(O)C(O)OCO,24.4,23.7,<1
CC(C)C(O)C(=O)OCO,CC(C)C(O)=C(O)OCO,27.7,27.2,<1
CC(C)C(O)C(=O)OCc1ccccc1,CC(C)=C(O)C(O)OCc1ccccc1,24.8,23.9,<1
CC(C)C(O)C(=O)OCc1ccccc1,CC(C)C(O)=C(O)OCc1ccccc1,28.7,27.6,<1
CC(C)C(O)C(=O)OCc1ccccc1,CC(C)C(=O)C(O)OCc1ccccc1,14.3,13.9,<1